Enthalpies of isomers (computed, isolated molecules, 298.15 K)

C13H22O2 (±1 kJ/mol):

| isomer | relative enthalpy (kJ/mol) |
| --- | --- |
| C=C[C@H](C[C@@H](C=C)C(C)(C)C)C(=O)OC | 2 |
| C=C[C@@H](C[C@@H](C=C)C(=O)OC)C(C)(C)C | 0 |

C11H11ClO (±1 kJ/mol):

| isomer | relative enthalpy (kJ/mol) |
| --- | --- |
| C=CC[C@H]1O[C@@H]1c1ccc(Cl)cc1 | 0 |
| C=CC[C@H]1O[C@H]1c1ccc(Cl)cc1 | 2 |

C8H10O2 (±0.8 kJ/mol):

| isomer | relative enthalpy (kJ/mol) |
| --- | --- |
| C#C[C@H](/C=C\CO)OC=C | 6 |
| C#C[C@H](/C=C/CO)OC=C | 0 |

C12H14N2O2 (±1.1 kJ/mol):

| isomer | relative enthalpy (kJ/mol) |
| --- | --- |
| CC(=O)NC/C=C/c1cccc(C(N)=O)c1 | 15 |
| CC(=O)NC/C=C\c1cccc(C(N)=O)c1 | 0 |

C8H15NO2S (±2 kJ/mol):

| isomer | relative enthalpy (kJ/mol) |
| --- | --- |
| C=CN1CCC(S(C)(=O)=O)CC1 | 130 |
| CC(C)(C)COC(=S)CC(N)=O | 0 |
| NS(=O)(=O)[C@@]12CCC[C@@H]1CCC2 | 8 |
| COC(=O)N1CCC(SC)CC1 | 7 |
| O=S(=O)(CC1CC1)NCC1CC1 | 234 |
| CSCC(=O)N(C)CCC(C)=O | 39 |

C10H17NO (±0.9 kJ/mol):

| isomer | relative enthalpy (kJ/mol) |
| --- | --- |
| NC[C@H]1C[C@H](C2CC2)CCC1=O | 6 |
| NC[C@H]1C[C@@H](C2CC2)CCC1=O | 0 |

C6H6ClF3O (±0.9 kJ/mol):

| isomer | relative enthalpy (kJ/mol) |
| --- | --- |
| O=C(/C=C\CCl)CC(F)(F)F | 5 |
| O=C(/C=C/CCl)CC(F)(F)F | 0 |

C11H9NO3 (±3 kJ/mol):

| isomer | relative enthalpy (kJ/mol) |
| --- | --- |
| O=[N+]([O-])c1cccc2ccc(CO)cc12 | 375 |
| CC(=O)c1cc2cccc(C(=O)O)c2[nH]1 | 0 |
| COc1cccc2ccc([N+](=O)[O-])cc12 | 384 |